**Reaction enthalpies from bond strengths, computed (isolated molecules, 298.15 K, bond dissociation enthalpies in kJ/mol, ±3 kJ/mol)**

CC(C)(C)CNC(=O)c1ccccc1 + hydrogen peroxide, OO -> CC(C)(C)CNC(=O)c1cccc(O)c1 + water, O
Broken: C-H in CC(C)(C)CNC(=O)c1ccccc1 471.7, O-O in hydrogen peroxide, OO 209.5
Formed: C-O in CC(C)(C)CNC(=O)c1cccc(O)c1 469.1, H-O in water, O 496.4
ΔH = 681.2 - 965.5 = -284.3 kJ/mol